Calculated enthalpies of isomers of C7H8O2 (isolated molecules, 298.15 K, machine-learned potential, ±0.19 kcal/mol)

isomer	relative enthalpy (kcal/mol)
C#C/C=C\C(=O)CCO	1.6
C#C/C=C/C(=O)CCO	0.0